Deprotonation enthalpies, calculated (isolated molecules, 298.15 K, ±2 kJ/mol):

**O=C(O)CNC(=O)NCCl**

| ion formed | atom | deprotonation enthalpy (kJ/mol) |
| --- | --- | --- |
| O=C([O-])CNC(=O)NCCl | O | 1365 |
| O=C(O)CNC(=O)[N-]CCl | N | 1387 |
| O=C(O)C[N-]C(=O)NCCl | N | 1390 |
| O=C(O)[CH-]NC(=O)NCCl | C | 1469 |

**COC(CO)CC(F)F**

| ion formed | atom | deprotonation enthalpy (kJ/mol) |
| --- | --- | --- |
| COC(C[O-])CC(F)F | O | 1529 |